Calculated tautomeric equilibria (isolated molecules, 298.15 K, ±1.5 to 4 kJ/mol):

tautomer A: tautomer B; ΔH (A to B) (kJ/mol); ΔG (A to B) (kJ/mol); B at equilibrium (%)
- COc1ccc(CC(=O)OOC(C)=O)cc1: C=C(O)OOC(=O)Cc1ccc(OC)cc1; 96; 101; <1
- C#Cn1nnc(S)n1: C#Cn1nnc(=S)[nH]1; 90; 89; <1
- CCc1nc(N(C)C)c(C(=O)Nc2cnc[nH]2)c(O)c1CC: CCc1[nH]c(N(C)C)c(C(O)=Nc2cnc[nH]2)c(=O)c1CC; 73; 71; <1
- CCc1nc(N(C)C)c(C(=O)Nc2cnc[nH]2)c(O)c1CC: CCc1[nH]c(N(C)C)c(C(=O)Nc2cnc[nH]2)c(=O)c1CC; 39; 36; <1
- CCc1nc(N(C)C)c(C(=O)Nc2cnc[nH]2)c(O)c1CC: CC=C1NC(N(C)C)=C(C(=O)Nc2c[nH]cn2)C(O)=C1CC; 104; 101; <1
- C=CC(SC=CC(F)F)C(=O)OC: C=CC(SC=CC(F)F)=C(O)OC; 66; 67; <1
- NC(=O)c1c[nH]c2cc(F)ccc12: NC(O)=C1C=Nc2cc(F)ccc21; 91; 90; <1
- NC(=O)c1c[nH]c2cc(F)ccc12: N=C(O)c1c[nH]c2cc(F)ccc12; 46; 47; <1
- NC(=O)c1c[nH]c2cc(F)ccc12: N=C(O)C1C=Nc2cc(F)ccc21; 101; 101; <1
- NC(=O)c1c[nH]c2cc(F)ccc12: NC(=O)C1C=Nc2cc(F)ccc21; 51; 49; <1
- Cc1csc(C(C)C)n1: CC1=CSC(=C(C)C)N1; 88; 83; <1
- CC(C)c1cccc(C(=O)NCN)c1: CC(C)c1cccc(C(O)=NCN)c1; 47; 49; <1
- Nc1cccc([N+](=O)[O-])n1: N=c1cccc([N+](=O)[O-])[nH]1; 63; 64; <1
- C#CCNC(=O)OCCc1ccccc1: C#CCN=C(O)OCCc1ccccc1; 77; 79; <1
- CC(C)(C)c1nc2ccc(S)cc2[nH]1: CC(C)(C)C1=NC2=CCC(S)=CC2=N1; 114; 115; <1
- CC(C)(C)c1nc2ccc(S)cc2[nH]1: CC(C)(C)c1nc2cc(S)ccc2[nH]1; 1; 1; 41
- CC(C)(C)c1nc2ccc(S)cc2[nH]1: CC(C)(C)c1nc2c([nH]1)C=CC(=S)C2; 85; 88; <1
- CC(C)(C)c1nc2ccc(S)cc2[nH]1: CC(C)(C)C1=NC2=CC=C(S)CC2=N1; 122; 120; <1
- CC(=O)CC=CN(C)C: CC(O)=CC=CN(C)C; 25; 26; <1
- CC(=O)CC=CN(C)C: C=C(O)CC=CN(C)C; 46; 49; <1
- C=CNC(C=C)CCO: C=CC(CCO)N=CC; -28; -31; >99